Tautomeric equilibria, calculated (gas phase, 298.15 K, ±0.02 eV)

tautomer A: tautomer B; ΔH (A to B) (eV); ΔG (A to B) (eV); B at equilibrium (%)
C=C(O)OCNC(O)=CC(C)C: CC(=O)OCNC(=O)CC(C)C; -2.263; -2.270; >99
C=C(O)OCN=C(O)CC(C)C: CC(=O)OCNC(=O)CC(C)C; -1.778; -1.814; >99
C=C(O)OCNC(=O)CC(C)C: CC(=O)OCNC(=O)CC(C)C; -1.218; -1.275; >99
CC(=O)OCNC(O)=CC(C)C: CC(=O)OCNC(=O)CC(C)C; -1.072; -1.072; >99
C=C(O)OC1CCN(C(=O)O)CC1: CC(=O)OC1CCN(C(=O)O)CC1; -1.155; -1.182; >99